**Conformers of CN(C)Cc1nsnc1/C=C\c1c[nH]c2ccccc12, computed (isolated molecules, atoms numbered as in the SMILES, hydrogens last, machine-learned potential, ±0.4 kJ/mol)**

conformer	shape	ΔE (kJ/mol)
1	C1-N2-C4-C5 -73°; N2-C4-C5-N6 117°; N8-C9-C10-C11 122°; C10-C11-C12-C13 -37°	0.0
2	C1-N2-C4-C5 161°; N2-C4-C5-N6 68°; N8-C9-C10-C11 -127°; C10-C11-C12-C13 29°	1.1
3	C1-N2-C4-C5 -69°; N2-C4-C5-N6 120°; N8-C9-C10-C11 132°; C10-C11-C12-C13 144°	2.0
4	C1-N2-C4-C5 63°; N2-C4-C5-N6 82°; N8-C9-C10-C11 130°; C10-C11-C12-C13 147°	3.4